# Conformers of FC(F)(F)C1=CCC[C@@H]1C1CC1 (calculated, isolated molecules, atoms numbered as in the SMILES, hydrogens last, ±0.1 kcal/mol)

| conformer | shape | energy above the lowest (kcal/mol) |
| --- | --- | --- |
| 1 | F1-C2-C5-C6 117°; C8-C9-C10-C11 153° | 0.00 |
| 2 | F1-C2-C5-C6 -12°; C8-C9-C10-C11 155° | 0.35 |
| 3 | F1-C2-C5-C6 -8°; C8-C9-C10-C11 27° | 1.42 |
| 4 | F1-C2-C5-C6 -149°; C8-C9-C10-C11 -160° | 2.92 |
| 5 | F1-C2-C5-C6 108°; C8-C9-C10-C11 -161° | 3.68 |